Computed geometry (isolated molecules, Å, at the energy minimum)

25
C8H14O2Si
H -0.639 -0.968 -1.225
C -0.265 0.716 0.904
H -1.968 2.446 1.922
C 1.081 0.375 0.403
H -2.305 3.147 4.838
H 1.743 -2.792 -1.848
C 0.672 -2.588 -1.885
H 1.897 0.802 0.967
Si -1.022 2.772 4.213
H -0.171 -0.071 -3.496
C 0.386 -1.100 -1.554
H 0.143 -3.339 -1.303
C -1.408 1.834 2.630
C 0.502 -0.816 -3.076
C 0.211 -2.309 -3.331
H 0.744 -2.802 -4.140
H -0.254 1.913 5.132
O -0.154 1.442 2.040
H 1.529 -0.566 -3.345
H -2.012 0.946 2.823
H -0.857 -2.488 -3.444
C 1.339 -0.406 -0.655
H -0.247 3.987 3.906
H 2.387 -0.560 -0.895
O -1.331 0.424 0.421
SMILES: O=C(/C=C\C1CCC1)OC[SiH3]

35
C16H17FO
C 2.086 -1.096 -0.300
C 0.858 2.488 -0.561
H -1.319 2.981 1.875
H -0.896 2.375 -1.771
C -2.212 1.105 2.398
C -2.603 -0.164 1.972
C 2.889 -3.640 -1.109
C -1.761 0.381 -0.234
H 1.545 0.448 1.083
C -0.655 2.594 -0.730
H -4.367 -0.954 2.909
F 1.438 3.465 -1.372
C -1.376 1.651 0.192
C 1.555 0.788 -2.279
H 1.132 2.726 0.469
C -1.610 1.999 1.521
H 2.114 -0.761 -3.665
H 2.286 -1.811 0.483
H -1.572 0.084 -1.258
H -0.944 3.626 -0.526
H -2.383 1.397 3.427
H 3.175 -4.533 -1.654
H -2.659 -1.491 0.289
C -3.288 -1.117 2.911
H -3.109 -2.150 2.620
H 1.993 -3.844 -0.521
H -2.936 -0.983 3.932
C 1.669 0.192 0.039
O 2.644 -2.649 -2.087
H 1.357 1.522 -3.048
C -2.368 -0.510 0.643
H 3.701 -3.346 -0.442
C 2.240 -1.431 -1.640
C 1.396 1.139 -0.935
C 1.977 -0.480 -2.631
SMILES: COc1ccc([C@@H](F)Cc2ccc(C)cc2)cc1

24
C8H15N
H -0.445 1.547 2.018
C -1.060 -1.595 -0.258
C 0.935 0.953 -0.883
H -1.963 -1.053 0.035
H 0.391 -1.531 -1.845
H -0.251 0.830 -2.632
C -0.063 -1.594 0.909
C 0.962 2.335 -0.285
C 0.937 1.133 0.610
H -1.260 -1.263 -2.357
H -0.137 -2.534 1.459
C -0.538 -1.018 -1.575
H -1.176 0.987 -1.149
H 0.957 -1.552 0.520
H 1.866 0.598 -1.311
H 0.045 2.903 -0.351
H -1.231 -0.617 2.422
C -0.312 0.493 -1.594
H 1.868 0.893 1.122
N -0.278 0.844 1.311
H -1.366 -2.625 -0.452
C -0.268 -0.479 1.926
H 1.871 2.915 -0.334
H 0.514 -0.567 2.694
SMILES: C1CCN[C@@H]2C[C@@H]2CC1

19
C4H9NO4S
H 1.405 -1.095 0.852
C 1.624 -0.037 0.702
H -3.771 -1.768 -0.401
O -0.444 0.624 2.117
H 2.150 2.136 -0.580
O 2.881 1.518 -0.690
C 2.344 0.220 -0.615
H -2.051 -0.868 1.235
C -1.775 -1.015 0.187
S 0.073 0.811 0.799
H 2.211 0.329 1.544
H 3.185 -0.467 -0.686
H -1.340 -2.015 0.103
H 1.669 0.011 -1.450
C -3.033 -0.986 -0.638
O 0.255 2.125 0.254
N -0.864 0.009 -0.276
O -3.236 -0.169 -1.500
H -1.281 0.637 -0.956
SMILES: O=CCNS(=O)(=O)CCO

24
C10H10ClNO2
H -1.782 -0.856 -2.290
N 0.619 1.300 -1.405
O -1.522 1.648 -2.173
H 1.280 -1.719 -0.469
H 1.348 -2.483 1.886
H -0.217 2.457 0.092
C -0.830 -0.628 -1.819
C -1.919 -1.055 0.406
H -0.022 -1.069 -2.402
C -0.704 -1.986 2.248
C -0.664 0.876 -1.826
Cl -0.656 -2.518 3.894
H -2.837 -0.654 -0.003
H 2.119 2.352 1.090
C -1.887 -1.476 1.730
C -0.785 -1.141 -0.401
C 2.001 2.619 0.035
C 0.390 -1.653 0.144
H -2.766 -1.415 2.354
O 3.066 2.115 -0.719
H 1.978 3.713 -0.016
H 2.675 1.544 -1.392
C 0.677 2.112 -0.430
C 0.439 -2.080 1.466
SMILES: O=C(Cc1ccc(Cl)cc1)/N=C/CO

24
C10H10ClNO2
H 0.614 0.769 -2.883
N 0.458 1.726 -1.119
C -2.049 0.220 0.376
H 2.969 0.916 -0.074
H 0.479 1.495 2.180
C -0.781 0.245 0.952
O 1.816 2.733 0.421
Cl -2.767 -3.678 -0.078
H 2.936 0.119 -2.271
H -3.652 -1.000 -0.390
C 1.003 0.868 -1.871
H 0.854 -0.963 1.639
C -0.136 -0.966 1.206
C -2.005 -2.173 0.317
C 2.143 -0.055 -1.536
H -0.245 -3.115 1.093
C -0.098 1.548 1.259
H -0.837 2.342 1.380
O 2.609 0.034 -0.217
C 0.863 2.022 0.182
C -0.742 -2.177 0.893
H -2.559 1.151 0.168
H 1.796 -1.080 -1.682
C -2.669 -0.982 0.055
SMILES: O=C(Cc1ccc(Cl)cc1)/N=C\CO